## Conformers of C1CCC(CO[C@@]23CCC[C@@H](C[C@H]4CCCNC4)[C@@H]2C3)CC1 (calculated, isolated molecules, atoms numbered as in the SMILES, hydrogens last, ±0.4 kJ/mol)

| conformer | shape | ΔE (kJ/mol) |
| --- | --- | --- |
| 1 | C3-C4-C5-O6 -179°; C4-C5-O6-C7 -74°; C5-O6-C7-C8 94°; C10-C11-C12-C13 179°; C11-C12-C13-C14 62° | 0.0 |
| 2 | C3-C4-C5-O6 173°; C4-C5-O6-C7 164°; C5-O6-C7-C8 163°; C10-C11-C12-C13 -52°; C11-C12-C13-C14 -179° | 3.3 |
| 3 | C3-C4-C5-O6 -61°; C4-C5-O6-C7 -161°; C5-O6-C7-C8 -70°; C10-C11-C12-C13 75°; C11-C12-C13-C14 -48° | 4.3 |
| 4 | C3-C4-C5-O6 53°; C4-C5-O6-C7 86°; C5-O6-C7-C8 75°; C10-C11-C12-C13 -174°; C11-C12-C13-C14 -76° | 8.5 |
| 5 | C3-C4-C5-O6 169°; C4-C5-O6-C7 162°; C5-O6-C7-C8 164°; C10-C11-C12-C13 -176°; C11-C12-C13-C14 59° | 22.9 |